Bond strengths (calculated, gas phase, 298.15 K, machine-learned potential, ±1.8 kJ/mol)

Oc1ccoc1:

| bond | radicals formed | bond dissociation enthalpy (kJ/mol) |
| --- | --- | --- |
| O-H | [O]c1ccoc1 + [H] (hydrogen atom) | 338.7 |
| C-O | [OH] (hydroxyl radical) + [c]1ccoc1 | 472.6 |
| C-H | Oc1c[c]oc1 + [H] (hydrogen atom) | 500.1 |
| C-H | Oc1[c]coc1 + [H] (hydrogen atom) | 504.1 |
| C-H | Oc1[c]occ1 + [H] (hydrogen atom) | 505.7 |

CS(=O)C1CC(=O)N1:

| bond | radicals formed | bond dissociation enthalpy (kJ/mol) |
| --- | --- | --- |
| C-S | C[S]=O + O=C1C[CH]N1 | 217.1 |
| C-S | [CH3] (methyl radical) + O=[S]C1CC(=O)N1 | 231.8 |
| C-H | CS(=O)[C]1CC(=O)N1 + [H] (hydrogen atom) | 402.7 |
| C-H | CS(=O)C1[CH]C(=O)N1 + [H] (hydrogen atom) | 421.2 |
| C-H | [CH2]S(=O)C1CC(=O)N1 + [H] (hydrogen atom) | 423.3 |
| N-H | CS(=O)C1CC(=O)[N]1 + [H] (hydrogen atom) | 446.2 |

COCC(=O)CCl:

| bond | radicals formed | bond dissociation enthalpy (kJ/mol) |
| --- | --- | --- |
| C-Cl | [CH2]C(=O)COC + [Cl] (chlorine atom) | 312.2 |
| C-O | C[O] (methoxy radical) + [CH2]C(=O)CCl | 322.7 |
| C-C | [CH2]OC + O=[C]CCl | 328.9 |
| C-C | COC[C]=O + [CH2]Cl | 331.5 |
| C-O | [CH3] (methyl radical) + [O]CC(=O)CCl | 350.2 |
| C-H | CO[CH]C(=O)CCl + [H] (hydrogen atom) | 350.4 |
| C-H | COCC(=O)[CH]Cl + [H] (hydrogen atom) | 372.4 |
| C-H | [CH2]OCC(=O)CCl + [H] (hydrogen atom) | 406.8 |

NNC1(S)CSC1F:

| bond | radicals formed | bond dissociation enthalpy (kJ/mol) |
| --- | --- | --- |
| C-N | [NH]N + FC1SC[C]1S | 263.1 |
| N-N | [NH2] (amino radical) + [NH]C1(S)CSC1F | 271.5 |
| C-S | NN[C]1CSC1F + [SH] (sulfanyl radical) | 280.9 |
| N-H | N[N]C1(S)CSC1F + [H] (hydrogen atom) | 331.6 |
| N-H | [NH]NC1(S)CSC1F + [H] (hydrogen atom) | 346.5 |
| S-H | NNC1([S])CSC1F + [H] (hydrogen atom) | 368.6 |
| C-H | NNC1(S)[CH]SC1F + [H] (hydrogen atom) | 394.6 |
| C-H | NNC1(S)CS[C]1F + [H] (hydrogen atom) | 399.6 |
| C-F | NNC1(S)[CH]SC1 + [F] (fluorine atom) | 446.8 |

ClC1COC(Cl)C1:

| bond | radicals formed | bond dissociation enthalpy (kJ/mol) |
| --- | --- | --- |
| C-Cl | [Cl] (chlorine atom) + ClC1C[CH]CO1 | 341.7 |
| C-Cl | ClC1C[CH]OC1 + [Cl] (chlorine atom) | 345.6 |
| C-H | ClC1[CH]OC(Cl)C1 + [H] (hydrogen atom) | 394.6 |
| C-H | Cl[C]1COC(Cl)C1 + [H] (hydrogen atom) | 403.2 |
| C-H | Cl[C]1CC(Cl)CO1 + [H] (hydrogen atom) | 403.4 |
| C-H | ClC1[CH]C(Cl)OC1 + [H] (hydrogen atom) | 405.9 |

NCCCCC=O:

| bond | radicals formed | bond dissociation enthalpy (kJ/mol) |
| --- | --- | --- |
| C-C | [CH2]N + [CH2]CCC=O | 344.2 |
| C-C | [CH2]CCN + [CH2]C=O | 347.0 |
| C-C | [CH2]CCCN + [CH]=O (formyl radical) | 352.6 |
| C-N | [NH2] (amino radical) + [CH2]CCCC=O | 359.4 |
| C-H | NCCC[CH]C=O + [H] (hydrogen atom) | 372.3 |
| C-H | NCCCC[C]=O + [H] (hydrogen atom) | 374.2 |
| C-C | [CH2]CN + [CH2]CC=O | 374.3 |
| C-H | N[CH]CCCC=O + [H] (hydrogen atom) | 379.9 |
| C-H | NCC[CH]CC=O + [H] (hydrogen atom) | 411.6 |
| C-H | NC[CH]CCC=O + [H] (hydrogen atom) | 415.3 |
| N-H | [NH]CCCCC=O + [H] (hydrogen atom) | 419.3 |

NCC=CC1CC1:

| bond | radicals formed | bond dissociation enthalpy (kJ/mol) |
| --- | --- | --- |
| C-N | [NH2] (amino radical) + [CH2]C=CC1CC1 | 287.6 |
| C-H | N[CH]C=CC1CC1 + [H] (hydrogen atom) | 319.2 |
| C-C | [CH2]N + [CH]=CC1CC1 | 388.1 |
| C-H | NCC=C[C]1CC1 + [H] (hydrogen atom) | 397.0 |
| N-H | [NH]CC=CC1CC1 + [H] (hydrogen atom) | 421.7 |
| C-H | NCC=[C]C1CC1 + [H] (hydrogen atom) | 447.0 |
| C-H | NCC=CC1[CH]C1 + [H] (hydrogen atom) | 452.0 |
| C-H | NC[C]=CC1CC1 + [H] (hydrogen atom) | 453.0 |
| C-C | [CH]=CCN + [CH]1CC1 | 460.1 |

O=[N+]([O-])CC=CCF:

| bond | radicals formed | bond dissociation enthalpy (kJ/mol) |
| --- | --- | --- |
| C-N | O=[N+][O-] + [CH2]C=CCF | 190.8 |
| C-H | O=[N+]([O-])[CH]C=CCF + [H] (hydrogen atom) | 351.0 |
| C-H | O=[N+]([O-])CC=C[CH]F + [H] (hydrogen atom) | 352.7 |
| C-F | [CH2]C=CC[N+](=O)[O-] + [F] (fluorine atom) | 404.6 |
| C-C | [CH2][N+](=O)[O-] + [CH]=CCF | 422.1 |
| C-C | [CH]=CC[N+](=O)[O-] + [CH2]F | 429.3 |
| C-H | O=[N+]([O-])CC=[C]CF + [H] (hydrogen atom) | 463.7 |
| C-H | O=[N+]([O-])C[C]=CCF + [H] (hydrogen atom) | 465.7 |